**Bonds broken and formed, computed (isolated molecules, 298.15 K, bond dissociation enthalpies in kJ/mol, from a machine-learned potential, ±2 kJ/mol)**

CCC(F)F + O (water) → OC(F)F + CC (ethane)
Broken: C-C in CCC(F)F 401, O-H in O (water) 496
Formed: C-O in OC(F)F 468, C-H in CC (ethane) 423
ΔH = 897 - 891 = 6 kJ/mol

CC(C)(C)C1C=CCC=C1 + OO (hydrogen peroxide) → CC(C)(C)O (tert-butanol) + OC1C=CCC=C1
Broken: C-C in CC(C)(C)C1C=CCC=C1 256, O-O in OO (hydrogen peroxide) 210
Formed: C-O in CC(C)(C)O (tert-butanol) 402, C-O in OC1C=CCC=C1 299
ΔH = 466 - 701 = -235 kJ/mol

CN(CC(C)(C)C)C(=O)CS + [H][H] (hydrogen) → CN(C=O)CC(C)(C)C + CS (methanethiol)
Broken: C-C in CN(CC(C)(C)C)C(=O)CS 329, H-H in [H][H] (hydrogen) 435
Formed: C-H in CN(C=O)CC(C)(C)C 394, C-H in CS (methanethiol) 397
ΔH = 764 - 791 = -27 kJ/mol

Cc1ccc(NC(N)=S)cc1 + [H][H] (hydrogen) → Cc1ccccc1 (toluene) + NC(N)=S
Broken: C-N in Cc1ccc(NC(N)=S)cc1 397, H-H in [H][H] (hydrogen) 435
Formed: C-H in Cc1ccccc1 (toluene) 472, N-H in NC(N)=S 403
ΔH = 832 - 875 = -43 kJ/mol

FC(F)(F)CNc1cccc(C2CC2)c1 + OO (hydrogen peroxide) → ONCC(F)(F)F + Oc1cccc(C2CC2)c1
Broken: N-C in FC(F)(F)CNc1cccc(C2CC2)c1 420, O-O in OO (hydrogen peroxide) 210
Formed: N-O in ONCC(F)(F)F 263, C-O in Oc1cccc(C2CC2)c1 466
ΔH = 630 - 729 = -99 kJ/mol